Conformers (computed, gas phase, atoms numbered as in the SMILES, hydrogens last, ±0.4 kJ/mol)

N#Cc1ccc(COCOCS)cc1:

conformer: shape | energy above the lowest (kJ/mol)
1: C5-C6-C7-O8 -124°; C6-C7-O8-C9 68°; C7-O8-C9-O10 65°; O8-C9-O10-C11 65°; C9-O10-C11-S12 70° | 0.0
2: C5-C6-C7-O8 -64°; C6-C7-O8-C9 -92°; C7-O8-C9-O10 63°; O8-C9-O10-C11 66°; C9-O10-C11-S12 71° | 1.0
3: C5-C6-C7-O8 -51°; C6-C7-O8-C9 -68°; C7-O8-C9-O10 -65°; O8-C9-O10-C11 -69°; C9-O10-C11-S12 91° | 3.1
4: C5-C6-C7-O8 -52°; C6-C7-O8-C9 -68°; C7-O8-C9-O10 -63°; O8-C9-O10-C11 -67°; C9-O10-C11-S12 174° | 8.1
5: C5-C6-C7-O8 62°; C6-C7-O8-C9 -179°; C7-O8-C9-O10 -64°; O8-C9-O10-C11 -66°; C9-O10-C11-S12 172° | 10.9

NC(=O)COCOCOC(F)(F)F:

1: H14-N1-C2-O3 -4°; N1-C2-C4-O5 15°; C2-C4-O5-C6 -156°; C4-O5-C6-O7 71°; O5-C6-O7-C8 73° | 0.0
2: H14-N1-C2-O3 -168°; N1-C2-C4-O5 -13°; C2-C4-O5-C6 -99°; C4-O5-C6-O7 68°; O5-C6-O7-C8 -163° | 8.4
3: H14-N1-C2-O3 2°; N1-C2-C4-O5 -3°; C2-C4-O5-C6 -176°; C4-O5-C6-O7 -69°; O5-C6-O7-C8 160° | 8.5
4: H14-N1-C2-O3 179°; N1-C2-C4-O5 -2°; C2-C4-O5-C6 -172°; C4-O5-C6-O7 -70°; O5-C6-O7-C8 -179° | 8.6
5: H14-N1-C2-O3 8°; N1-C2-C4-O5 -14°; C2-C4-O5-C6 -84°; C4-O5-C6-O7 167°; O5-C6-O7-C8 -82°; hydrogen bond N1-H···O9 2.20 Å | 9.3